Isomers (calculated, gas phase, 298.15 K)

C6H12O3Si (±0.009 eV)

isomer                   ΔH relative to the lowest isomer listed (eV)
C[Si](C)(C)O/C=C/C(=O)O  0.000
C[Si](C)(C)O/C=C\C(=O)O  0.115

C17H32N2O3Si (±0.04 eV)

isomer                                                             ΔH relative to the lowest isomer listed (eV)
C[Si](C)(C)[C@@H]1CCC[C@H](C(=O)O[C@@H]2CC[C@@H]3COCN[C@@H]3N2)C1  0.000
C#C[C@@H]1C[C@@H](CCO)C[C@](N)(COC(N)=O)CC[C@@H]1[Si](C)(C)C       1.726

C8H14FO3P (±0.02 eV)

isomer                                ΔH relative to the lowest isomer listed (eV)
CP(C)[C@@H]1CC[C@](O)(C(=O)O)[C@H]1F  0.000
CP(C)[C@@]1(F)CCO[C@@H]1CC(=O)O       0.375

C3H6F3NO2Si (±0.009 eV)

isomer                    ΔH relative to the lowest isomer listed (eV)
O/N=C(/[SiH3])COC(F)(F)F  0.000
O/N=C(\[SiH3])COC(F)(F)F  0.033

C6H9BO2S (±0.009 eV)

isomer                       ΔH relative to the lowest isomer listed (eV)
OB(O)[C@H]1C=C[C@@H](S)C=C1  0.000
OB(O)[C@H]1C=C[C@H](S)C=C1   0.064

C9H9ClN2O3 (±0.03 eV)

isomer                            ΔH relative to the lowest isomer listed (eV)
O=C(O)CNC(=O)Nc1ccc(Cl)cc1        0.000
O=CN(CCl)Cc1ccc([N+](=O)[O-])cc1  3.769
N=C(Cc1ccc([N+](=O)[O-])cc1)OCCl  4.187
N=C(C[N+](=O)[O-])OCc1ccc(Cl)cc1  4.293

C14H25N9 (±0.014 eV)

isomer                                           ΔH relative to the lowest isomer listed (eV)
CC[C@@H](N)CC(C)(C)c1cnc(C[C@H](CN)n2ncnn2)nn1   0.000
CC[C@@H](N)CC(C)(C)c1cnc(C[C@@H](CN)n2ncnn2)nn1  0.038

C11H20OS (±0.01 eV)

isomer                       ΔH relative to the lowest isomer listed (eV)
C1CC[C@@H]2CCSCCC[C@@H]2OC1  0.000
C1CC[C@@H]2CCSCCC[C@H]2OC1   0.005